Vibrations, computed (isolated molecules, harmonic)

C=CC[C@H]1O[C@@H]1C(C)=O, C7H10O2

Vibrational wavenumbers, cm⁻¹: 53, 69, 101, 121, 134, 180, 263, 309, 403, 472, 494, 530, 583, 676, 787, 834, 913, 929, 945, 956, 1012, 1018, 1026, 1078, 1105, 1143, 1175, 1243, 1268, 1282, 1312, 1324, 1362, 1402, 1458, 1464, 1474, 1477, 1490, 1695, 1771, 3040, 3054, 3090, 3123, 3126, 3142, 3159, 3160, 3170, 3236
Zero-point energy: 4.254 eV
Entropy at 298.15 K (vibrations below 60 cm^-1 counted as 60): 412.5 J/(mol K)
Rotational constants (GHz): 4.428, 0.717, 0.689

C=CC[C@H]1O[C@@H]1C(C)C, C8H14O

Vibrational wavenumbers, cm⁻¹: 48, 68, 100, 130, 154, 224, 244, 267, 316, 369, 381, 447, 477, 536, 674, 782, 861, 913, 924, 936, 937, 954, 978, 982, 1027, 1055, 1109, 1126, 1161, 1175, 1194, 1221, 1266, 1272, 1305, 1316, 1327, 1352, 1400, 1406, 1421, 1457, 1473, 1495, 1498, 1505, 1514, 1530, 1695, 3029, 3031, 3033, 3041, 3082, 3091, 3101, 3106, 3115, 3118, 3123, 3143, 3161, 3237
Zero-point energy: 5.543 eV
Entropy at 298.15 K (vibrations below 60 cm^-1 counted as 60): 421.7 J/(mol K)
Rotational constants (GHz): 4.465, 0.684, 0.626